Molecules relaxed and distorted, computed positions (Å). Atoms in the order of the SMILES, hydrogens last

**C[S@@](=O)CC(=O)OC(=O)COc1ccccc1**

3.738 eV higher:
atom x y z
C1 -1.250 -1.720 -3.625
S2 0.006 -0.537 -4.112
O3 -0.274 0.709 -3.361
C4 1.418 -1.341 -3.256
C5 1.291 -1.018 -1.798
O6 0.574 -1.595 -1.023
O7 2.046 0.047 -1.474
C8 1.791 0.638 -0.205
O9 2.593 0.560 0.658
C10 0.508 1.434 -0.230
O11 0.274 2.102 0.972
C12 -0.343 1.147 2.347
C13 -0.416 -0.004 2.000
C14 -0.914 -0.634 3.141
C15 -1.190 0.088 4.293
C16 -0.965 1.463 4.306
C17 -0.473 2.104 3.181
H18 -2.192 -1.312 -3.983
H19 -1.259 -1.820 -2.542
H20 -1.048 -2.674 -4.109
H21 2.321 -0.912 -3.678
H22 1.369 -2.413 -3.429
H23 -0.316 0.783 -0.529
H24 0.616 2.188 -1.008
H25 -0.194 -0.599 1.126
H26 -1.076 -1.702 3.119
H27 -1.573 -0.411 5.171
H28 -1.173 2.039 5.196
H29 -0.290 3.168 3.171

Relaxed:
atom x y z
C1 -1.250 -1.720 -3.625
S2 0.006 -0.537 -4.112
O3 -0.274 0.709 -3.361
C4 1.418 -1.341 -3.256
C5 1.291 -1.018 -1.798
O6 0.574 -1.595 -1.023
O7 2.046 0.047 -1.474
C8 1.791 0.638 -0.205
O9 2.593 0.560 0.658
C10 0.508 1.434 -0.230
O11 0.274 2.102 0.972
C12 -0.201 1.368 2.029
C13 -0.416 -0.004 2.000
C14 -0.914 -0.634 3.141
C15 -1.190 0.088 4.293
C16 -0.965 1.463 4.306
C17 -0.473 2.104 3.181
H18 -2.192 -1.312 -3.983
H19 -1.259 -1.820 -2.542
H20 -1.048 -2.674 -4.109
H21 2.321 -0.912 -3.678
H22 1.369 -2.413 -3.429
H23 -0.316 0.783 -0.529
H24 0.616 2.188 -1.008
H25 -0.194 -0.599 1.126
H26 -1.076 -1.702 3.119
H27 -1.573 -0.411 5.171
H28 -1.173 2.039 5.196
H29 -0.290 3.168 3.171

**CCCC(=O)C[C@@H](O)COC**

3.496 eV higher:
atom x y z
C1 3.019 -1.910 1.309
C2 2.222 -0.672 1.754
C3 1.683 0.086 0.676
C4 0.618 -0.569 -0.086
O5 -0.052 -1.493 0.384
C6 0.177 0.122 -1.328
C7 -1.357 0.022 -1.727
O8 -1.389 -1.532 -2.049
C9 -2.286 0.534 -0.739
O10 -1.997 1.810 -0.620
C11 -2.789 2.394 0.355
H12 2.446 -2.605 0.662
H13 3.433 -2.608 2.138
H14 3.779 -1.580 0.733
H15 2.954 -0.032 2.379
H16 1.382 -1.009 2.476
H17 2.470 0.346 0.063
H18 1.399 1.058 1.077
H19 0.470 1.137 -1.472
H20 0.804 -0.220 -2.277
H21 -1.392 0.423 -2.717
H22 -1.212 -1.982 -1.346
H23 -2.073 -0.158 0.074
H24 -3.121 0.337 -1.194
H25 -2.832 1.983 1.364
H26 -3.929 2.445 0.045
H27 -2.451 3.351 0.377

Relaxed:
atom x y z
C1 3.022 -1.947 1.295
C2 2.262 -0.719 1.776
C3 1.729 0.124 0.629
C4 0.584 -0.507 -0.124
O5 -0.002 -1.486 0.300
C6 0.193 0.147 -1.429
C7 -1.263 -0.076 -1.818
O8 -1.553 -1.443 -2.039
C9 -2.229 0.491 -0.790
O10 -1.904 1.846 -0.560
C11 -2.788 2.439 0.363
H12 2.378 -2.591 0.697
H13 3.390 -2.531 2.135
H14 3.879 -1.659 0.687
H15 2.916 -0.099 2.391
H16 1.426 -1.026 2.405
H17 2.517 0.369 -0.089
H18 1.350 1.088 0.985
H19 0.410 1.214 -1.379
H20 0.835 -0.282 -2.204
H21 -1.440 0.430 -2.768
H22 -1.255 -1.904 -1.245
H23 -2.162 -0.082 0.142
H24 -3.250 0.396 -1.173
H25 -2.737 1.936 1.333
H26 -3.819 2.396 0.002
H27 -2.492 3.477 0.479

**CC(=O)CC(=N)OCCc1ccccc1**

Relaxed:
atom x y z
C1 0.683 1.309 1.688
C2 -0.535 2.154 1.933
O3 -0.874 2.509 3.039
C4 -1.362 2.555 0.715
C5 -2.061 1.351 0.141
N6 -3.188 0.877 0.477
O7 -1.299 0.754 -0.792
C8 -1.781 -0.501 -1.288
C9 -0.650 -1.119 -2.086
C10 0.577 -1.338 -1.242
C11 1.725 -0.573 -1.433
C12 2.838 -0.742 -0.616
C13 2.816 -1.680 0.409
C14 1.676 -2.453 0.607
C15 0.568 -2.283 -0.214
H16 1.378 1.844 1.041
H17 1.162 1.073 2.634
H18 0.415 0.394 1.160
H19 -0.711 2.980 -0.049
H20 -2.093 3.292 1.037
H21 -3.602 1.448 1.207
H22 -2.068 -1.125 -0.443
H23 -2.668 -0.331 -1.896
H24 -0.409 -0.472 -2.930
H25 -1.008 -2.067 -2.491
H26 1.744 0.165 -2.225
H27 3.721 -0.140 -0.779
H28 3.678 -1.811 1.047
H29 1.650 -3.187 1.401
H30 -0.316 -2.888 -0.053

10.686 eV higher:
atom x y z
C1 0.597 1.406 1.809
C2 -0.496 2.148 1.994
O3 -0.743 2.408 2.925
C4 -1.380 2.647 0.699
C5 -2.016 1.346 0.156
N6 -3.146 0.823 0.504
O7 -1.190 0.828 -0.846
C8 -1.643 -0.518 -1.261
C9 -0.760 -1.102 -2.153
C10 0.533 -1.463 -1.280
C11 1.652 -0.627 -1.343
C12 2.804 -0.794 -0.642
C13 2.689 -1.760 0.337
C14 1.790 -2.438 0.578
C15 0.421 -2.342 -0.308
H16 1.411 1.904 1.020
H17 1.134 0.999 2.626
H18 0.343 0.374 1.008
H19 -0.613 3.009 0.030
H20 -2.005 3.348 0.999
H21 -3.544 1.448 1.237
H22 -2.009 -1.084 -0.356
H23 -2.698 -0.327 -1.915
H24 -0.386 -0.577 -2.791
H25 -1.113 -2.010 -2.424
H26 1.768 0.184 -2.156
H27 3.762 -0.182 -0.770
H28 3.698 -1.825 1.000
H29 1.553 -3.228 1.289
H30 -0.342 -2.886 -0.065